Conformers (calculated, isolated molecules, atoms numbered as in the SMILES, hydrogens last, machine-learned potential, ±0.1 kcal/mol):

C=CC[C@H](C=C)C[C@@H](C=C)C(C)=O

conformer: shape | relative energy (kcal/mol)
1: C1-C2-C3-C4 122°; C2-C3-C4-C5 67°; C3-C4-C5-C6 116°; C3-C4-C7-C8 -54°; C4-C7-C8-C9 -179° | 0.00
2: C1-C2-C3-C4 10°; C2-C3-C4-C5 -165°; C3-C4-C5-C6 118°; C3-C4-C7-C8 -177°; C4-C7-C8-C9 161° | 0.07
3: C1-C2-C3-C4 -120°; C2-C3-C4-C5 -172°; C3-C4-C5-C6 118°; C3-C4-C7-C8 -173°; C4-C7-C8-C9 66° | 0.16
4: C1-C2-C3-C4 122°; C2-C3-C4-C5 -58°; C3-C4-C5-C6 126°; C3-C4-C7-C8 -60°; C4-C7-C8-C9 -175° | 0.82
5: C1-C2-C3-C4 136°; C2-C3-C4-C5 -69°; C3-C4-C5-C6 -8°; C3-C4-C7-C8 64°; C4-C7-C8-C9 161° | 1.09

CS(=O)(=O)CC(=O)[C@H](N)O

1: C1-S2-C5-C6 -70°; S2-C5-C6-O7 83°; C5-C6-C8-N9 -59°; C6-C8-N9-H17 -76°; C6-C8-O10-H19 1°; hydrogen bond O10-H···O7 2.03 Å | 0.00
2: C1-S2-C5-C6 74°; S2-C5-C6-O7 -74°; C5-C6-C8-N9 -39°; C6-C8-N9-H17 -62°; C6-C8-O10-H19 -12°; hydrogen bond O10-H···O7 2.04 Å | 0.03
3: C1-S2-C5-C6 -69°; S2-C5-C6-O7 85°; C5-C6-C8-N9 147°; C6-C8-N9-H17 38°; C6-C8-O10-H19 64°; hydrogen bond O10-H···O3 2.07 Å | 0.98
4: C1-S2-C5-C6 71°; S2-C5-C6-O7 -84°; C5-C6-C8-N9 179°; C6-C8-N9-H17 94°; C6-C8-O10-H19 157° | 1.76
5: C1-S2-C5-C6 72°; S2-C5-C6-O7 -84°; C5-C6-C8-N9 84°; C6-C8-N9-H17 83°; C6-C8-O10-H19 -51°; hydrogen bond O10-H···O4 1.96 Å | 2.09